Calculated conformers of CO/C(C)=N/COC(F)(F)F (isolated molecules, atoms numbered as in the SMILES, hydrogens last, ±0.1 kcal/mol):

conformer: shape | ΔE (kcal/mol)
1: C1-O2-C3-C4 -178°; C3-N5-C6-O7 59°; N5-C6-O7-C8 89°; C6-O7-C8-F9 -58° | 0.00
2: C1-O2-C3-C4 -178°; C3-N5-C6-O7 65°; N5-C6-O7-C8 177°; C6-O7-C8-F9 -59° | 0.12
3: C1-O2-C3-C4 -179°; C3-N5-C6-O7 173°; N5-C6-O7-C8 -85°; C6-O7-C8-F9 61° | 0.56
4: C1-O2-C3-C4 -180°; C3-N5-C6-O7 180°; N5-C6-O7-C8 -179°; C6-O7-C8-F9 -180° | 0.66
5: C1-O2-C3-C4 180°; C3-N5-C6-O7 -179°; N5-C6-O7-C8 69°; C6-O7-C8-F9 -78° | 0.73